# Conformers of O=S(=O)(Nc1ccncn1)c1ccnnn1 (computed, isolated molecules, atoms numbered as in the SMILES, hydrogens last, ±0.4 kJ/mol)

conformer: shape | energy above the lowest (kJ/mol)
- 1: O1-S2-N4-C5 -51°; S2-N4-C5-C6 27°; O1-S2-C11-C12 -22° | 0.0
- 2: O1-S2-N4-C5 -34°; S2-N4-C5-C6 2°; O1-S2-C11-C12 -125° | 0.0
- 3: O1-S2-N4-C5 -25°; S2-N4-C5-C6 -13°; O1-S2-C11-C12 -128° | 0.1